Molecules relaxed and distorted: computed positions (Å); atoms in the order of the SMILES, hydrogens last

CC(=O)CC[C@H](O)[C@H](O)CF

1.222 eV higher:
atom x y z
C1 -0.120 -1.277 3.212
C2 0.304 -0.326 2.072
O3 0.008 0.891 2.139
C4 0.938 -0.917 0.910
C5 1.523 0.098 -0.152
C6 0.546 1.025 -0.913
O7 0.149 2.144 -0.323
C8 -0.650 0.177 -1.471
O9 -0.291 -1.019 -2.066
C10 -1.531 1.064 -2.325
F11 -2.606 0.275 -2.827
H12 -0.754 -0.777 3.866
H13 0.887 -1.569 3.619
H14 -0.526 -2.110 2.796
H15 0.206 -1.577 0.348
H16 1.805 -1.610 1.192
H17 2.082 -0.460 -0.890
H18 2.266 0.776 0.332
H19 1.004 1.365 -1.786
H20 -0.044 1.897 0.673
H21 -1.250 -0.050 -0.474
H22 -1.031 -1.354 -2.597
H23 -0.982 1.238 -3.296
H24 -1.972 1.951 -1.887

Relaxed:
atom x y z
C1 -0.051 -1.251 3.176
C2 0.249 -0.290 2.059
O3 -0.048 0.887 2.153
C4 0.924 -0.872 0.845
C5 1.513 0.104 -0.170
C6 0.538 0.973 -0.968
O7 0.129 2.143 -0.289
C8 -0.691 0.202 -1.432
O9 -0.249 -0.980 -2.080
C10 -1.521 1.038 -2.373
F11 -2.586 0.254 -2.821
H12 -0.706 -0.784 3.904
H13 0.884 -1.535 3.660
H14 -0.503 -2.163 2.787
H15 0.199 -1.534 0.360
H16 1.710 -1.540 1.206
H17 2.079 -0.492 -0.884
H18 2.218 0.778 0.321
H19 1.070 1.313 -1.861
H20 0.013 1.904 0.643
H21 -1.308 -0.047 -0.559
H22 -1.003 -1.343 -2.553
H23 -0.938 1.325 -3.247
H24 -1.922 1.914 -1.874

OC/C=C\C=N\c1ccco1

Relaxed:
atom x y z
O1 2.394 -1.123 -0.910
C2 1.720 -0.816 -2.115
C3 0.526 -1.701 -2.359
C4 -0.633 -1.654 -1.678
C5 -0.959 -0.757 -0.580
N6 -0.058 -0.149 0.113
C7 -0.429 0.695 1.127
C8 0.355 1.397 1.991
C9 -0.534 2.109 2.852
C10 -1.787 1.787 2.446
O11 -1.750 0.926 1.394
H12 1.779 -0.844 -0.218
H13 1.396 0.230 -2.119
H14 2.441 -0.949 -2.917
H15 0.603 -2.435 -3.151
H16 -1.432 -2.323 -1.973
H17 -2.015 -0.626 -0.349
H18 1.430 1.394 1.997
H19 -0.278 2.768 3.662
H20 -2.766 2.072 2.783

1.496 eV higher:
atom x y z
O1 2.360 -1.187 -0.867
C2 1.731 -0.811 -2.206
C3 0.506 -1.635 -2.314
C4 -0.713 -1.642 -1.684
C5 -0.993 -0.760 -0.661
N6 0.025 -0.167 0.113
C7 -0.388 0.720 1.116
C8 0.404 1.401 1.935
C9 -0.522 2.132 2.820
C10 -1.754 1.841 2.469
O11 -1.771 0.979 1.356
H12 1.807 -0.788 -0.276
H13 1.419 0.255 -2.120
H14 2.476 -0.916 -2.916
H15 0.648 -2.492 -3.130
H16 -1.465 -2.338 -1.948
H17 -2.036 -0.583 -0.402
H18 1.474 1.452 1.979
H19 -0.201 2.647 3.643
H20 -2.771 2.100 2.848